Calculated enthalpies of homolysis (isolated molecules, 298.15 K, from a machine-learned potential, ±2 kJ/mol)

**CC(=O)NC1CCCC1S(C)(=O)=O**

bond: radicals formed; enthalpy of homolysis (kJ/mol)
C-C: [CH3] (methyl radical) + CS(=O)(=O)C1CCCC1N[C]=O; 374.9
C-N: C[C]=O (acetyl radical) + CS(=O)(=O)C1CCCC1[NH]; 407.9
C-N: CC([NH])=O + CS(=O)(=O)C1[CH]CCC1; 400.7
C-S: CC(=O)NC1[CH]CCC1 + C[S](=O)=O; 304.3
C-S: CC(=O)NC1CCCC1[S](=O)=O + [CH3] (methyl radical); 302.8
C-H: [CH2]C(=O)NC1CCCC1S(C)(=O)=O + [H] (hydrogen atom); 414.6
N-H: CC(=O)[N]C1CCCC1S(C)(=O)=O + [H] (hydrogen atom); 450.1
C-H: CC(=O)N[C]1CCCC1S(C)(=O)=O + [H] (hydrogen atom); 378.5
C-H: CC(=O)NC1[CH]CCC1S(C)(=O)=O + [H] (hydrogen atom); 412.2
C-H: CC(=O)NC1C[CH]CC1S(C)(=O)=O + [H] (hydrogen atom); 409.4
C-H: CC(=O)NC1CC[CH]C1S(C)(=O)=O + [H] (hydrogen atom); 404.8
C-H: CC(=O)NC1CCC[C]1S(C)(=O)=O + [H] (hydrogen atom); 404.2
C-H: [CH2]S(=O)(=O)C1CCCC1NC(C)=O + [H] (hydrogen atom); 433.4

**CC(=O)OC1CCCC1Br**

C-C: [CH3] (methyl radical) + O=[C]OC1CCCC1Br; 393.8
C-O: C[C]=O (acetyl radical) + [O]C1CCCC1Br; 414.1
C-O: CC([O])=O + BrC1[CH]CCC1; 352.0
C-Br: CC(=O)OC1[CH]CCC1 + [Br] (bromine atom); 291.6
C-H: [CH2]C(=O)OC1CCCC1Br + [H] (hydrogen atom); 412.1
C-H: CC(=O)O[C]1CCCC1Br + [H] (hydrogen atom); 391.0
C-H: CC(=O)OC1[CH]CCC1Br + [H] (hydrogen atom); 408.8
C-H: CC(=O)OC1C[CH]CC1Br + [H] (hydrogen atom); 407.7
C-H: CC(=O)OC1CC[CH]C1Br + [H] (hydrogen atom); 394.5
C-H: CC(=O)OC1CCC[C]1Br + [H] (hydrogen atom); 404.0

**CC(=O)OC1CCCC1C**

C-C: [CH3] (methyl radical) + CC1CCCC1O[C]=O; 391.9
C-O: C[C]=O (acetyl radical) + CC1CCCC1[O]; 417.2
C-O: CC([O])=O + CC1[CH]CCC1; 370.4
C-C: CC(=O)OC1[CH]CCC1 + [CH3] (methyl radical); 368.1
C-H: [CH2]C(=O)OC1CCCC1C + [H] (hydrogen atom); 411.8
C-H: CC(=O)O[C]1CCCC1C + [H] (hydrogen atom); 408.9
C-H: CC(=O)OC1[CH]CCC1C + [H] (hydrogen atom); 408.0
C-H: CC(=O)OC1C[CH]CC1C + [H] (hydrogen atom); 405.2
C-H: CC(=O)OC1CC[CH]C1C + [H] (hydrogen atom); 407.1
C-H: C[C]1CCCC1OC(C)=O + [H] (hydrogen atom); 397.9
C-H: [CH2]C1CCCC1OC(C)=O + [H] (hydrogen atom); 425.0

**CC(=O)OC1CCCC1C#N**

C-C: [CH3] (methyl radical) + N#CC1CCCC1O[C]=O; 396.6
C-O: C[C]=O (acetyl radical) + N#CC1CCCC1[O]; 414.7
C-O: CC([O])=O + N#CC1[CH]CCC1; 367.2
C-C: CC(=O)OC1[CH]CCC1 + [C]#N; 493.2
C-H: [CH2]C(=O)OC1CCCC1C#N + [H] (hydrogen atom); 412.1
C-H: CC(=O)O[C]1CCCC1C#N + [H] (hydrogen atom); 408.6
C-H: CC(=O)OC1[CH]CCC1C#N + [H] (hydrogen atom); 408.9
C-H: CC(=O)OC1C[CH]CC1C#N + [H] (hydrogen atom); 406.3
C-H: CC(=O)OC1CC[CH]C1C#N + [H] (hydrogen atom); 409.8
C-H: CC(=O)OC1CCC[C]1C#N + [H] (hydrogen atom); 375.5

**CC(=O)OC1CCCC1C(=O)N=[N+]=[N-]**

C-C: [CH3] (methyl radical) + [N-]=[N+]=NC(=O)C1CCCC1O[C]=O; 396.1
C-O: C[C]=O (acetyl radical) + [N-]=[N+]=NC(=O)C1CCCC1[O]; 420.4
C-O: CC([O])=O + [N-]=[N+]=NC(=O)C1[CH]CCC1; 368.4
C-C: CC(=O)OC1[CH]CCC1 + [N-]=[N+]=N[C]=O; 370.3
C-N: CC(=O)OC1CCCC1[C]=O + [N]=[N+]=[N-]; 332.8
C-H: [CH2]C(=O)OC1CCCC1C(=O)N=[N+]=[N-] + [H] (hydrogen atom); 411.9
C-H: CC(=O)O[C]1CCCC1C(=O)N=[N+]=[N-] + [H] (hydrogen atom); 411.9
C-H: CC(=O)OC1[CH]CCC1C(=O)N=[N+]=[N-] + [H] (hydrogen atom); 411.3
C-H: CC(=O)OC1C[CH]CC1C(=O)N=[N+]=[N-] + [H] (hydrogen atom); 408.7
C-H: CC(=O)OC1CC[CH]C1C(=O)N=[N+]=[N-] + [H] (hydrogen atom); 408.4
C-H: CC(=O)OC1CCC[C]1C(=O)N=[N+]=[N-] + [H] (hydrogen atom); 379.1

**CC(=O)OC1CCCC1C(C)=O**

C-C: [CH3] (methyl radical) + CC(=O)C1CCCC1O[C]=O; 394.6
C-O: C[C]=O (acetyl radical) + CC(=O)C1CCCC1[O]; 419.4
C-O: CC([O])=O + CC(=O)C1[CH]CCC1; 373.7
C-C: CC(=O)OC1[CH]CCC1 + C[C]=O (acetyl radical); 345.2
C-C: CC(=O)OC1CCCC1[C]=O + [CH3] (methyl radical); 360.4
C-H: [CH2]C(=O)OC1CCCC1C(C)=O + [H] (hydrogen atom); 411.8
C-H: CC(=O)O[C]1CCCC1C(C)=O + [H] (hydrogen atom); 406.9
C-H: CC(=O)OC1[CH]CCC1C(C)=O + [H] (hydrogen atom); 411.0
C-H: CC(=O)OC1C[CH]CC1C(C)=O + [H] (hydrogen atom); 406.9
C-H: CC(=O)OC1CC[CH]C1C(C)=O + [H] (hydrogen atom); 412.9
C-H: CC(=O)OC1CCC[C]1C(C)=O + [H] (hydrogen atom); 376.7
C-H: [CH2]C(=O)C1CCCC1OC(C)=O + [H] (hydrogen atom); 400.6

**CC(=O)OC1CCCC1C(N)=O**

C-C: [CH3] (methyl radical) + NC(=O)C1CCCC1O[C]=O; 398.8
C-O: C[C]=O (acetyl radical) + NC(=O)C1CCCC1[O]; 429.0
C-O: CC([O])=O + NC(=O)C1[CH]CCC1; 385.1
C-C: CC(=O)OC1[CH]CCC1 + N[C]=O; 373.1
C-N: CC(=O)OC1CCCC1[C]=O + [NH2] (amino radical); 431.7
C-H: [CH2]C(=O)OC1CCCC1C(N)=O + [H] (hydrogen atom); 414.2
C-H: CC(=O)O[C]1CCCC1C(N)=O + [H] (hydrogen atom); 416.2
C-H: CC(=O)OC1[CH]CCC1C(N)=O + [H] (hydrogen atom); 411.5
C-H: CC(=O)OC1C[CH]CC1C(N)=O + [H] (hydrogen atom); 413.5
C-H: CC(=O)OC1CC[CH]C1C(N)=O + [H] (hydrogen atom); 421.6
C-H: CC(=O)OC1CCC[C]1C(N)=O + [H] (hydrogen atom); 388.2
N-H: CC(=O)OC1CCCC1C([NH])=O + [H] (hydrogen atom); 481.9

**CC(=O)OC1CCCC1C1CC1**

C-C: [CH3] (methyl radical) + O=[C]OC1CCCC1C1CC1; 391.1
C-O: C[C]=O (acetyl radical) + [O]C1CCCC1C1CC1; 415.1
C-O: CC([O])=O + [CH]1CCCC1C1CC1; 370.2
C-C: CC(=O)OC1[CH]CCC1 + [CH]1CC1; 405.6
C-H: [CH2]C(=O)OC1CCCC1C1CC1 + [H] (hydrogen atom); 412.5
C-H: CC(=O)O[C]1CCCC1C1CC1 + [H] (hydrogen atom); 410.5
C-H: CC(=O)OC1[CH]CCC1C1CC1 + [H] (hydrogen atom); 407.9
C-H: CC(=O)OC1C[CH]CC1C1CC1 + [H] (hydrogen atom); 404.1
C-H: CC(=O)OC1CC[CH]C1C1CC1 + [H] (hydrogen atom); 405.6
C-H: CC(=O)OC1CCC[C]1C1CC1 + [H] (hydrogen atom); 388.6
C-H: CC(=O)OC1CCCC1[C]1CC1 + [H] (hydrogen atom); 444.0
C-H: CC(=O)OC1CCCC1C1[CH]C1 + [H] (hydrogen atom); 454.6